Calculated proton affinities (gas phase, 298.15 K, from a machine-learned potential, ±0.019 eV)

CC(Cc1ccccc1)S(C)(=O)=O:

ion formed                   atom  proton affinity (eV)
CC(Cc1ccccc1)S(C)(=O)=[OH+]  O     8.865

CC(Cl)CN(C)C:

ion formed        atom  proton affinity (eV)
CC(Cl)C[NH+](C)C  N     9.945

CC(Cl)CS:

ion formed     atom  proton affinity (eV)
CC(Cl)C[SH2+]  S     8.174

CC(F)CS:

ion formed    atom  proton affinity (eV)
CC(F)C[SH2+]  S     8.148

CC(N)CC(N)=O:

ion formed         atom  proton affinity (eV)
CC([NH3+])CC(N)=O  N     10.024

CC(N)CCN:

ion formed     atom  proton affinity (eV)
CC([NH3+])CCN  N     10.235
CC(N)CC[NH3+]  N     10.197

CC(N)CN(C)C:

ion formed        atom  proton affinity (eV)
CC(N)C[NH+](C)C   N     10.300
CC([NH3+])CN(C)C  N     9.973